Enthalpies of isomers, computed (gas phase, 298.15 K)

**C13H12BrNO2 (±0.012 eV)**

isomer	relative enthalpy (eV)
C[C@H](O)/C(=C\c1ccccc1Br)c1ccno1	0.000
C[C@H](O)/C(=C/c1ccccc1Br)c1ccno1	0.020

**C19H30OS2 (±0.014 eV)**

isomer	relative enthalpy (eV)
C#C[C@H]1CCC[C@@]1(O)CS[C@H]1CC[C@]2(C(C)(C)C)CSC[C@H]12	0.000
C#C[C@H]1CCC[C@]1(O)CS[C@H]1CC[C@@]2(C(C)(C)C)CSC[C@@H]12	0.098
C#C[C@H]1CCC[C@]1(O)CS[C@H]1CC[C@@]2(C(C)(C)C)CSC[C@H]12	0.716
C#C[C@H]1CCC[C@]1(O)CS[C@H]1CC[C@]2(C(C)(C)C)CSC[C@@H]12	0.882

**C2H7BO2S2 (±0.014 eV)**

isomer	relative enthalpy (eV)
CSSCB(O)O	0.000
CS(=O)(=O)CBS	3.085
CS(=O)(=O)BCS	4.418

**C13H16N6O3S2 (±0.015 eV)**

isomer	relative enthalpy (eV)
C/C(=N\[C@H]1CNCSC1)c1ncc2c(O)nnnc2c1S(C)(=O)=O	0.000
C/C(=N/[C@H]1CNCSC1)c1ncc2c(O)nnnc2c1S(C)(=O)=O	0.019

**C10H14N4OS (±0.03 eV)**

isomer	relative enthalpy (eV)
O=CN1CSCCC[C@H]1Cc1ncncn1	0.000
O=C(Nc1nncs1)N[C@H]1CCC[C@H]2C[C@H]21	0.642
CS[C@H]1CN[C@@H](CC(=O)c2ccncn2)N1	0.723
NC(=O)[C@H]1CCCCc2c(S)nnnc2C1	0.922

**C11H13N7O3 (±0.013 eV)**

isomer	relative enthalpy (eV)
CC(=O)Nc1c(N(C)C)ncc(/N=N/c2cnno2)c1O	0.000
CC(=O)Nc1c(N(C)C)ncc(/N=N\c2cnno2)c1O	0.375

**C9H8O3 (±0.02 eV)**

isomer	relative enthalpy (eV)
O=C(O)CC(=O)c1ccccc1	0.000
C=Cc1cccc(C(=O)O)c1O	0.123
O=C(O)CC=C=Cc1ccco1	2.230

**C15H19N5O3 (±0.014 eV)**

isomer	relative enthalpy (eV)
C#CN1CCCC[C@H]1C(=O)N(C=C)c1cc(/C=N\O)[nH]c1NO	0.000
C#CN1CCCC[C@H]1C(=O)N(C=C)c1cc(/C=N/O)[nH]c1NO	0.046